Relaxed molecules, computed positions (Å). Atoms in the order of the SMILES, hydrogens last

## N[C@H]1NC(=O)[C@H]1OC(F)(F)F

Bonds of each atom but hydrogen, with their lengths:
N1: C2 1.430, H12 1.012, H13 1.010
C2: N1 1.430, N3 1.458, C6 1.569, H14 1.089
N3: C2 1.458, C4 1.367, H15 1.007
C4: N3 1.367, O5 1.198, C6 1.542
O5: C4 1.198
C6: C2 1.569, C4 1.542, O7 1.415, H16 1.087
O7: C6 1.415, C8 1.344
C8: O7 1.344, F9 1.342, F10 1.316, F11 1.333
F9: C8 1.342
F10: C8 1.316
F11: C8 1.333

Double bond: C4=O5

16
N[C@H]1NC(=O)[C@H]1OC(F)(F)F
N -0.332 1.808 -0.620
C -0.052 0.500 -1.125
N 1.331 0.334 -1.557
C 1.682 -0.624 -0.647
O 2.702 -1.201 -0.398
C 0.232 -0.675 -0.124
O 0.130 -0.344 1.248
C -1.030 -0.696 1.828
F -2.091 -0.187 1.183
F -1.031 -0.240 3.062
F -1.203 -2.017 1.859
H 0.174 1.984 0.239
H -1.318 1.918 -0.433
H -0.783 0.251 -1.893
H 1.863 0.798 -2.275
H -0.276 -1.610 -0.346

## OCBC1CC1

Bonds of each atom but hydrogen, with their lengths:
O1: C2 1.426, H7 0.958
C2: O1 1.426, B3 1.562, H8 1.099, H9 1.100
B3: C2 1.562, C4 1.520, H10 1.200
C4: B3 1.520, C5 1.531, C6 1.536, H11 1.080
C5: C4 1.531, C6 1.475, H12 1.079, H13 1.080
C6: C4 1.536, C5 1.475, H14 1.079, H15 1.079

15
OCBC1CC1
O 0.329 2.180 -1.257
C 0.801 0.900 -1.672
B 0.410 -0.234 -0.672
C -0.387 -0.006 0.602
C -1.279 -1.145 1.104
C -0.014 -0.874 1.813
H 0.604 2.830 -1.905
H 1.894 0.897 -1.786
H 0.404 0.633 -2.662
H 0.776 -1.345 -0.938
H -0.732 0.988 0.847
H -2.203 -0.844 1.573
H -1.342 -2.031 0.490
H 0.802 -1.569 1.691
H -0.060 -0.382 2.772